# Conformers of N[C@@H]1C=C[C@@H](c2ccncc2)C=C1, computed (gas phase, atoms numbered as in the SMILES, hydrogens last, ±0.4 kJ/mol)

conformer,shape,ΔE (kJ/mol)
1,H14-N1-C2-C3 55°; C4-C5-C6-C7 -116°,0.00
2,H14-N1-C2-C3 -61°; C4-C5-C6-C7 62°,9.35